# Electron affinities of radicals, computed (isolated molecules, 298.15 K, machine-learned potential, ±0.5 kcal/mol)

radical	anion	electron affinity (kcal/mol)
[S]c1cc(Cc2ccccc2)ccn1	[S-]c1cc(Cc2ccccc2)ccn1	61.3
[S]c1ccnc(Br)c1	[S-]c1ccnc(Br)c1	73.4
[S]c1ccnc(C2CC2)c1	[S-]c1ccnc(C2CC2)c1	65.2
[S]c1ccnc(Cc2ccccc2)c1	[S-]c1ccnc(Cc2ccccc2)c1	66.9
[S]c1ccncc1	[S-]c1ccncc1	65.9